Computed conformers of c1cc2c(o1)[C@@H](O[C@]13CCCC[C@H]1SCCC3)CSCC2 (isolated molecules, atoms numbered as in the SMILES, hydrogens last, ±0.4 kJ/mol):

conformer: shape | energy above the lowest (kJ/mol)
- 1: C4-C6-O7-C8 -102°; C6-O7-C8-C9 -177° | 0.00
- 2: C4-C6-O7-C8 -115°; C6-O7-C8-C9 56° | 8.33
- 3: C4-C6-O7-C8 -127°; C6-O7-C8-C9 59° | 9.82
- 4: C4-C6-O7-C8 -121°; C6-O7-C8-C9 -55° | 12.07
- 5: C4-C6-O7-C8 -60°; C6-O7-C8-C9 -159° | 13.02